Acidities (calculated, gas phase, 298.15 K, from a machine-learned potential, ±0.6 kcal/mol)

CS(=O)(=O)N1CCC(C2CC2)CC1=O

ion formed: atom | deprotonation enthalpy (kcal/mol)
CS(=O)(=O)N1CCC(C2CC2)[CH-]C1=O: C | 355.0
[CH2-]S(=O)(=O)N1CCC(C2CC2)CC1=O: C | 362.2

C#CC1=CC1c1ccc([N+](=O)[O-])cc1

[C-]#CC1=CC1c1ccc([N+](=O)[O-])cc1: C | 356.4

C#CCC(=O)C=CCSC

C#C[CH-]C(=O)C=CCSC: C | 343.0
[C-]#CCC(=O)C=CCSC: C | 367.7

CS(=O)(=O)CCCCCS

CS(=O)(=O)CCCCC[S-]: S | 339.8
[CH2-]S(=O)(=O)CCCCCS: C | 361.0
CS(=O)(=O)[CH-]CCCCS: C | 365.1

O=Cc1nc2ccc(-c3ccccc3)cc2[nH]1

O=Cc1nc2ccc(-c3ccccc3)cc2[n-]1: N | 332.1

NC(N)C(=O)OCc1ccccc1

N[C-](N)C(=O)OCc1ccccc1: C | 368.9
[NH-]C(N)C(=O)OCc1ccccc1: N | 375.7